Computed bond lengths and angles (isolated molecules, atoms numbered as in the SMILES, hydrogens last)

C/N=C(\Cc1ccc(Cl)cc1)OC(F)(F)F

bond: length (Å)
C1-N2: 1.449
N2=C3: 1.252
C3-C4: 1.506
C4-C5: 1.512
C5:C6: 1.395
C6:C7: 1.389
C7:C8: 1.389
C8-Cl9: 1.730
C8:C10: 1.387
C10:C11: 1.390
C3-O12: 1.392
O12-C13: 1.362
C13-F14: 1.323
C13-F15: 1.325
C13-F16: 1.326
C11:C5: 1.392

angle: value (degrees)
C1-N2-C3: 119.3
N2-C3-C4: 130.4
N2-C3-O12: 120.5
C4-C3-O12: 109.0
C3-C4-C5: 112.1
C4-C5-C6: 120.7
C4-C5-C11: 120.5
C6-C5-C11: 118.8
C5-C6-C7: 120.9
C6-C7-C8: 119.2
C7-C8-Cl9: 119.5
C7-C8-C10: 121.0
Cl9-C8-C10: 119.5
C8-C10-C11: 119.1

C#CC[C@@H](OC)N1CCC[C@@H]1Cl

bond: length (Å)
C1#C2: 1.205
C2-C3: 1.459
C3-C4: 1.530
C4-O5: 1.404
O5-C6: 1.418
C4-N7: 1.431
N7-C8: 1.457
C8-C9: 1.528
C9-C10: 1.528
C10-C11: 1.516
C11-Cl12: 1.906
C11-N7: 1.387

angle: value (degrees)
C1-C2-C3: 178.1
C2-C3-C4: 111.4
C3-C4-O5: 104.9
C3-C4-N7: 112.7
O5-C4-N7: 112.6
C4-O5-C6: 112.9
C4-N7-C8: 122.4
C4-N7-C11: 123.6
C8-N7-C11: 113.6
N7-C8-C9: 102.7
C8-C9-C10: 102.7
C9-C10-C11: 102.0
C10-C11-Cl12: 107.9
C10-C11-N7: 104.8

COC(=O)[C@@]1(F)CSC[C@H](Br)C1

bond: length (Å)
C1-O2: 1.435
O2-C3: 1.332
C3=O4: 1.203
C3-C5: 1.533
C5-F6: 1.396
C5-C7: 1.516
C7-S8: 1.803
S8-C9: 1.809
C9-C10: 1.513
C10-Br11: 1.958
C10-C12: 1.520
C12-C5: 1.520

angle: value (degrees)
C1-O2-C3: 114.4
O2-C3-O4: 124.6
O2-C3-C5: 111.1
O4-C3-C5: 124.2
C3-C5-F6: 105.8
C3-C5-C7: 111.9
C3-C5-C12: 111.4
F6-C5-C7: 107.6
F6-C5-C12: 107.1
C7-C5-C12: 112.5
C5-C7-S8: 110.3
C7-S8-C9: 97.1
S8-C9-C10: 110.3
C9-C10-Br11: 108.3

C#CC[C@@H]1CC[C@@H](CC)C1

bond: length (Å)
C1#C2: 1.206
C2-C3: 1.463
C3-C4: 1.532
C4-C5: 1.535
C5-C6: 1.524
C6-C7: 1.529
C7-C8: 1.520
C8-C9: 1.523
C7-C10: 1.540
C10-C4: 1.548

angle: value (degrees)
C1-C2-C3: 178.4
C2-C3-C4: 112.7
C3-C4-C5: 113.7
C3-C4-C10: 113.8
C5-C4-C10: 105.2
C4-C5-C6: 103.7
C5-C6-C7: 103.0
C6-C7-C8: 114.4
C6-C7-C10: 103.5
C8-C7-C10: 114.2
C7-C8-C9: 113.0
C7-C10-C4: 106.5

Cc1cc2c(o1)NCC2

bond: length (Å)
C1-C2: 1.481
C2:C3: 1.361
C3:C4: 1.437
C4:C5: 1.344
C5:O6: 1.343
C5-N7: 1.393
N7-C8: 1.493
C8-C9: 1.555
O6:C2: 1.391
C9-C4: 1.500

angle: value (degrees)
C1-C2-C3: 133.6
C1-C2-O6: 115.8
C3-C2-O6: 110.5
C2-C3-C4: 106.2
C3-C4-C5: 104.9
C3-C4-C9: 145.8
C5-C4-C9: 107.7
C4-C5-O6: 113.8
C4-C5-N7: 117.0
O6-C5-N7: 128.2
C5-O6-C2: 104.5
C5-N7-C8: 101.4
N7-C8-C9: 106.3
C8-C9-C4: 100.4

CS(=O)(=O)[C@@H]1C[C@@H]1CC(=O)O

bond: length (Å)
C1-S2: 1.762
S2=O3: 1.438
S2=O4: 1.433
S2-C5: 1.754
C5-C6: 1.504
C6-C7: 1.498
C7-C8: 1.503
C8-C9: 1.501
C9=O10: 1.206
C9-O11: 1.345
C7-C5: 1.509

angle: value (degrees)
C1-S2-O3: 108.5
C1-S2-O4: 108.0
C1-S2-C5: 103.7
O3-S2-O4: 119.4
O3-S2-C5: 108.7
O4-S2-C5: 107.4
S2-C5-C6: 117.5
S2-C5-C7: 125.2
C6-C5-C7: 59.6
C5-C6-C7: 60.3
C6-C7-C8: 119.5
C6-C7-C5: 60.0
C8-C7-C5: 124.6
C7-C8-C9: 113.1